Computed enthalpies of homolysis (isolated molecules, 298.15 K, from a machine-learned potential, ±0.5 kcal/mol)

**Cc1ccc(CC(=O)OC[SiH3])cc1**

bond: radicals formed | enthalpy of homolysis (kcal/mol)
C-C: [CH2]c1ccc(C)cc1 + O=[C]OC[SiH3] | 80.8
C-Si: [CH2]OC(=O)Cc1ccc(C)cc1 + [SiH3] | 81.8
C-O: Cc1ccc(CC([O])=O)cc1 + [CH2][SiH3] | 82.2
C-H: Cc1ccc([CH]C(=O)OC[SiH3])cc1 + hydrogen atom, [H] | 83.7
C-H: [CH2]c1ccc(CC(=O)OC[SiH3])cc1 + hydrogen atom, [H] | 89.6
Si-H: Cc1ccc(CC(=O)OC[SiH2])cc1 + hydrogen atom, [H] | 92.2
C-H: Cc1ccc(CC(=O)O[CH][SiH3])cc1 + hydrogen atom, [H] | 92.3
C-O: Cc1ccc(C[C]=O)cc1 + [O]C[SiH3] | 92.7
C-C: Cc1cc[c]cc1 + [CH2]C(=O)OC[SiH3] | 98.7
C-C: methyl radical, [CH3] + O=C(Cc1cc[c]cc1)OC[SiH3] | 103.4
C-H: Cc1[c]cc(CC(=O)OC[SiH3])cc1 + hydrogen atom, [H] | 112.7
C-H: Cc1c[c]c(CC(=O)OC[SiH3])cc1 + hydrogen atom, [H] | 113.0

**NN=CC=O**

N-N: amino radical, [NH2] + [N]=CC=O | 68.0
C-C: [CH]=NN + formyl radical, [CH]=O | 89.8
C-H: NN=C[C]=O + hydrogen atom, [H] | 91.4
N-H: [NH]N=CC=O + hydrogen atom, [H] | 92.7
C-H: NN=[C]C=O + hydrogen atom, [H] | 105.9

**CC(C)c1nc(S(C)(=O)=O)co1**

C-S: CC(C)c1nc([S](=O)=O)co1 + methyl radical, [CH3] | 73.9
C-C: methyl radical, [CH3] + C[CH]c1nc(S(C)(=O)=O)co1 | 77.2
C-H: C[C](C)c1nc(S(C)(=O)=O)co1 + hydrogen atom, [H] | 85.0
C-S: CC(C)c1n[c]co1 + C[S](=O)=O | 86.8
C-H: [CH2]C(C)c1nc(S(C)(=O)=O)co1 + hydrogen atom, [H] | 102.8
C-H: [CH2]S(=O)(=O)c1coc(C(C)C)n1 + hydrogen atom, [H] | 104.8
C-C: isopropyl radical, C[CH]C + CS(=O)(=O)c1co[c]n1 | 113.2
C-H: CC(C)c1nc(S(C)(=O)=O)[c]o1 + hydrogen atom, [H] | 123.3

**CSCC(=O)NCB(O)O**

C-S: C[S] + [CH2]C(=O)NCB(O)O | 71.0
C-S: methyl radical, [CH3] + O=C(C[S])NCB(O)O | 74.7
C-C: [CH2]SC + O=[C]NCB(O)O | 83.8
C-H: CSCC(=O)N[CH]B(O)O + hydrogen atom, [H] | 86.4
C-H: CS[CH]C(=O)NCB(O)O + hydrogen atom, [H] | 89.1
C-H: [CH2]SCC(=O)NCB(O)O + hydrogen atom, [H] | 95.0
C-N: CSCC([NH])=O + [CH2]B(O)O | 95.8
C-B: [CH2]NC(=O)CSC + O[B]O | 99.6
C-N: CSC[C]=O + [NH]CB(O)O | 100.0
N-H: CSCC(=O)[N]CB(O)O + hydrogen atom, [H] | 106.4
O-H: CSCC(=O)NCB([O])O + hydrogen atom, [H] | 114.9
B-O: CSCC(=O)NC[B]O + hydroxyl radical, [OH] | 150.3

**N=CC(N)=O**

C-C: [CH]=N + N[C]=O | 86.9
N-H: [N]=CC(N)=O + hydrogen atom, [H] | 91.7
C-H: N=[C]C(N)=O + hydrogen atom, [H] | 100.4
C-N: N=C[C]=O + amino radical, [NH2] | 103.6
N-H: [NH]C(=O)C=N + hydrogen atom, [H] | 115.9

**CC(=O)Nc1cc[nH]c1**

C-N: acetyl radical, C[C]=O + [NH]c1cc[nH]c1 | 81.7
C-C: methyl radical, [CH3] + O=[C]Nc1cc[nH]c1 | 88.5
N-H: CC(=O)NC1=C[N]C=C1 + hydrogen atom, [H] | 90.9
N-H: CC(=O)[N]c1cc[nH]c1 + hydrogen atom, [H] | 92.0
C-H: [CH2]C(=O)Nc1cc[nH]c1 + hydrogen atom, [H] | 97.6
C-N: CC([NH])=O + [c]1cc[nH]c1 | 115.5
C-H: CC(=O)Nc1[c]c[nH]c1 + hydrogen atom, [H] | 119.8
C-H: CC(=O)Nc1c[c][nH]c1 + hydrogen atom, [H] | 119.9
C-H: CC(=O)Nc1[c][nH]cc1 + hydrogen atom, [H] | 120.8

**O=[N+]([O-])c1cocc1S**

C-N: O=[N+][O-] + Sc1[c]coc1 | 77.0
S-H: O=[N+]([O-])c1cocc1[S] + hydrogen atom, [H] | 82.2
C-S: O=[N+]([O-])c1[c]coc1 + sulfanyl radical, [SH] | 95.3
C-H: O=[N+]([O-])c1co[c]c1S + hydrogen atom, [H] | 121.9
C-H: O=[N+]([O-])c1[c]occ1S + hydrogen atom, [H] | 122.1